# Calculated vibrations (gas phase, harmonic)

## O/N=C/COc1nnon1, C3H4N4O3

Harmonic vibrations (cm^-1): 41, 63, 111, 143, 224, 332, 351, 357, 434, 503, 602, 643, 751, 759, 791, 904, 928, 971, 1027, 1050, 1061, 1108, 1162, 1269, 1281, 1336, 1398, 1463, 1499, 1507, 1634, 1708, 3060, 3127, 3149, 3838
Zero-point energy: 58.0 kcal/mol
Entropy at 298.15 K (vibrations below 60 cm^-1 counted as 60): 396.1 J/(mol K)
Rotational constants (GHz): 6.856, 0.505, 0.480

## O/N=C\COc1nnon1, C3H4N4O3

Harmonic vibrations (cm^-1): 43, 60, 96, 132, 239, 317, 353, 394, 489, 510, 643, 708, 752, 759, 797, 828, 931, 936, 1030, 1049, 1072, 1096, 1129, 1253, 1301, 1340, 1365, 1418, 1491, 1502, 1638, 1722, 3057, 3104, 3210, 3845
Zero-point energy: 58.1 kcal/mol
Entropy at 298.15 K (vibrations below 60 cm^-1 counted as 60): 396.6 J/(mol K)
Rotational constants (GHz): 5.276, 0.578, 0.523